Computed geometry (gas phase, Å, at the energy minimum)

**CC(C)/C=C/CN(C)C, C8H17N**

Rotational constants (GHz): 3.929, 0.616, 0.557

26
CC(C)/C=C/CN(C)C C8H17N
C 2.771 -0.773 2.037
C 2.118 0.200 1.057
C 3.081 0.534 -0.081
C 0.845 -0.375 0.514
C -0.366 0.154 0.682
C -1.631 -0.447 0.156
N -2.372 0.486 -0.685
C -3.691 -0.041 -0.976
C -1.658 0.746 -1.922
H 2.106 -0.997 2.870
H 3.012 -1.712 1.536
H 3.697 -0.358 2.435
H 1.871 1.122 1.590
H 4.007 0.958 0.307
H 2.638 1.248 -0.775
H 3.334 -0.369 -0.641
H 0.943 -1.298 -0.055
H -0.477 1.080 1.237
H -1.403 -1.381 -0.384
H -2.281 -0.708 0.995
H -4.235 -0.206 -0.047
H -4.246 0.677 -1.578
H -3.649 -0.993 -1.528
H -1.540 -0.167 -2.528
H -2.206 1.480 -2.510
H -0.668 1.141 -1.705

**CC(C)(C)CC#CCS(C)(=O)=O, C9H16O2S**

Rotational constants (GHz): 1.797, 0.375, 0.362

28
CC(C)(C)CC#CCS(C)(=O)=O C9H16O2S
C -0.416 3.024 1.533
C -0.522 1.681 0.818
C 0.243 1.735 -0.502
C -1.986 1.350 0.549
C 0.097 0.611 1.742
C 0.100 -0.724 1.151
C 0.075 -1.804 0.614
C 0.061 -3.045 -0.137
S 0.332 -2.762 -1.889
C 1.924 -2.003 -1.940
O 0.420 -4.054 -2.503
O -0.633 -1.808 -2.345
H -0.849 3.816 0.921
H -0.951 3.004 2.485
H 0.625 3.282 1.733
H 1.305 1.926 -0.331
H -0.146 2.538 -1.129
H 0.137 0.800 -1.052
H -2.082 0.392 0.039
H -2.435 2.116 -0.084
H -2.553 1.305 1.480
H 1.123 0.899 1.984
H -0.458 0.587 2.683
H -0.909 -3.542 -0.104
H 0.824 -3.750 0.191
H 2.664 -2.698 -1.552
H 1.895 -1.082 -1.365
H 2.114 -1.795 -2.990